## Computed bond dissociation enthalpies of CC(=O)c1cocc1C (isolated molecules, 298.15 K, ±0.5 kcal/mol)

{"bond": "C-C", "radicals_formed": "[CH3] + Cc1cocc1[C]=O", "bond_dissociation_enthalpy_kcal_per_mol": 84.8}
{"bond": "C-H", "radicals_formed": "[CH2]c1cocc1C(C)=O + [H]", "bond_dissociation_enthalpy_kcal_per_mol": 91.3}
{"bond": "C-H", "radicals_formed": "[CH2]C(=O)c1cocc1C + [H]", "bond_dissociation_enthalpy_kcal_per_mol": 96.8}
{"bond": "C-C", "radicals_formed": "C[C]=O + Cc1[c]coc1", "bond_dissociation_enthalpy_kcal_per_mol": 106.0}
{"bond": "C-C", "radicals_formed": "CC(=O)c1[c]coc1 + [CH3]", "bond_dissociation_enthalpy_kcal_per_mol": 111.8}
{"bond": "C-H", "radicals_formed": "CC(=O)c1[c]occ1C + [H]", "bond_dissociation_enthalpy_kcal_per_mol": 118.9}
{"bond": "C-H", "radicals_formed": "CC(=O)c1co[c]c1C + [H]", "bond_dissociation_enthalpy_kcal_per_mol": 120.4}